A distorted molecule: computed positions (bohr), relaxed positions (bohr), forces (hartree/bohr, ±0.00018) and work on the way back, half of force times distance (hartree); atoms in the order of the SMILES, hydrogens last

**O/N=C(\CCCl)Cc1ccccc1**

25
positions, relaxed positions, forces, work
O 0.848 -5.811 -3.246 0.942 -5.874 -3.375 0.0365 -0.0063 -0.0321 0.0040
N 2.634 -4.016 -2.105 2.527 -4.174 -2.079 0.0780 -0.1046 -0.1801 0.0017
C 1.688 -3.147 -0.355 1.371 -3.140 -0.223 -0.1563 0.0946 0.2200 0.0396
C -1.087 -3.591 0.601 -1.335 -3.664 0.467 -0.0393 -0.0762 -0.1250 0.0160
C -3.166 -2.151 -1.038 -3.131 -2.270 -1.292 0.0413 -0.1201 -0.0856 0.0187
Cl -6.292 -2.848 -0.322 -6.333 -2.884 -0.410 -0.0065 -0.0024 0.0103 -0.0003
C 2.841 -1.153 1.350 2.849 -1.228 1.267 0.0496 -0.0554 -0.0837 0.0057
C 1.569 1.113 1.191 1.638 1.346 1.063 -0.0401 0.1601 -0.0469 0.0203
C 0.157 2.469 3.211 0.183 2.335 3.020 0.0613 -0.0543 -0.1316 0.0170
C -0.996 4.593 2.440 -1.030 4.654 2.747 -0.0666 0.0116 0.1856 0.0300
C -0.858 6.066 0.482 -0.789 6.011 0.514 -0.0570 0.0784 0.0269 -0.0037
C 0.589 5.133 -1.138 0.671 5.041 -1.448 0.1137 -0.0569 -0.2351 0.0437
C 1.802 2.705 -1.192 1.872 2.724 -1.175 -0.0282 -0.0137 0.0871 -0.0004
H 1.842 -6.507 -4.706 2.059 -6.542 -4.638 -0.0170 0.0154 0.0291 -0.0011
H -1.699 -3.070 2.272 -1.679 -3.056 2.404 -0.0008 0.0252 0.0991 0.0067
H -1.919 -5.722 0.280 -1.699 -5.684 0.334 0.0340 0.0483 0.0124 0.0050
H -2.888 -0.329 -1.191 -2.868 -0.237 -1.183 0.0097 0.0963 0.0034 0.0045
H -2.787 -2.926 -3.285 -2.904 -2.905 -3.226 -0.0138 0.0216 0.0630 0.0029
H 3.002 -1.765 3.115 2.907 -1.812 3.244 0.0044 -0.0341 0.0770 0.0056
H 4.701 -1.132 0.509 4.775 -1.188 0.542 0.0153 0.0149 0.0061 0.0002
H -0.045 1.320 4.706 -0.006 1.288 4.766 -0.0175 -0.0195 0.0665 0.0020
H -1.989 5.362 4.183 -2.158 5.395 4.280 -0.0004 -0.0022 -0.0240 -0.0012
H -1.694 7.898 0.205 -1.727 7.812 0.299 -0.0070 -0.0013 0.0081 0.0006
H 0.682 6.142 -3.250 0.872 6.091 -3.189 0.0044 -0.0213 0.0573 0.0027
H 2.859 1.984 -2.756 2.986 1.956 -2.709 0.0027 0.0020 -0.0077 0.0000

Sum of the work: 0.2203 hartree. Energy above the relaxed shape: 0.2193 hartree